Calculated enthalpies of isomers (isolated molecules, 298.15 K):

C7H15NOS (±0.5 kcal/mol):

isomer             enthalpy above the lowest of these (kcal/mol)
CC(C)(C)CC(=O)NCS  0.0
CSCNC(=O)CC(C)C    3.2
CSCC(=O)NCC(C)C    2.4

C10H13NO (±0.2 kcal/mol):

isomer                        enthalpy above the lowest of these (kcal/mol)
N#CC[C@H]1C=C[C@H](CCO)C=C1   2.3
N#CC[C@H]1C=C[C@@H](CCO)C=C1  0.0

C13H19N5OS3 (±0.9 kcal/mol):

isomer                                               enthalpy above the lowest of these (kcal/mol)
NNc1ncsc1CC(=O)[C@@]12NCC[C@@H]1C[C@H]1SCS[C@H]1N2   0.0
N#C[C@@H](CCC[C@@H]1CSCC[C@@H]2ONC[C@@H]12)Sc1nnns1  56.5

C5H6ClNS (±0.4 kcal/mol):

isomer            enthalpy above the lowest of these (kcal/mol)
CSc1cc(Cl)c[nH]1  0.0
CNc1csc(Cl)c1     3.3

C5H6ClFO2 (±0.19 kcal/mol):

isomer                   enthalpy above the lowest of these (kcal/mol)
O=C(F)/C=C/[C@@H](O)CCl  0.0
O=C(F)/C=C\[C@@H](O)CCl  1.1

C11H13F3N2O3S (±0.9 kcal/mol):

isomer                                                            enthalpy above the lowest of these (kcal/mol)
O=C(Nc1cocn1)[C@@]1(OC(F)(F)F)CCCSCC1                             0.0
O=[N+]([O-])[C@@H]1C[C@@H](S)[C@H](C#COC(F)(F)F)[C@H]2CNC[C@H]21  112.8
OC[C@@H](OC(F)(F)F)[C@]1(Oc2cccnn2)CCSC1                          29.3

C12H16N4 (±0.3 kcal/mol):

isomer                                   enthalpy above the lowest of these (kcal/mol)
C=C[C@@H](C)[C@@](C)(N)c1cncc2c[nH]nc12  0.2
C=C[C@@H](C)[C@](C)(N)c1cncc2c[nH]nc12   0.0

C9H8F3N7O2 (±0.3 kcal/mol):

isomer                                       enthalpy above the lowest of these (kcal/mol)
FC(F)(F)[C@@H]1N[C@@H](Oc2nnnc3nncnc23)CCO1  0.2
FC(F)(F)[C@@H]1N[C@H](Oc2nnnc3nncnc23)CCO1   0.0